## Oxime formation with NO by substituent (computed, isolated molecules, 298.15 K, ±0.8 kcal/mol)

{"substituent": "4-fluorophenyl", "molecule": "COCC(C=O)Cc1ccc(F)cc1", "product": "COCC(C=NO)Cc1ccc(F)cc1 + O", "reaction_enthalpy_kcal_per_mol": -13.0}
{"substituent": "H", "molecule": "COCC(C)C=O", "product": "COCC(C)C=NO + O", "reaction_enthalpy_kcal_per_mol": -12.9}
{"substituent": "phenyl", "molecule": "COCC(C=O)Cc1ccccc1", "product": "COCC(C=NO)Cc1ccccc1 + O", "reaction_enthalpy_kcal_per_mol": -12.5}
{"substituent": "ethynyl", "molecule": "C#CCC(C=O)COC", "product": "C#CCC(C=NO)COC + O", "reaction_enthalpy_kcal_per_mol": -12.1}
{"substituent": "carboxy", "molecule": "COCC(C=O)CC(=O)O", "product": "COCC(C=NO)CC(=O)O + O", "reaction_enthalpy_kcal_per_mol": -11.9}
{"substituent": "methoxymethyl", "molecule": "COCCC(C=O)COC", "product": "COCCC(C=NO)COC + O", "reaction_enthalpy_kcal_per_mol": -11.6}